Computed bond dissociation enthalpies of O=C1OCCC1Cc1ccccc1 (isolated molecules, 298.15 K, ±2 kJ/mol):

{"bond": "C-H", "radicals_formed": "O=C1OCCC1Cc1cc[c]cc1 + hydrogen atom ([H])", "bond_dissociation_enthalpy_kj_per_mol": 472}
{"bond": "C-H", "radicals_formed": "O=C1OCCC1Cc1c[c]ccc1 + hydrogen atom ([H])", "bond_dissociation_enthalpy_kj_per_mol": 471}
{"bond": "C-H", "radicals_formed": "O=C1OCCC1Cc1[c]cccc1 + hydrogen atom ([H])", "bond_dissociation_enthalpy_kj_per_mol": 469}
{"bond": "C-C", "radicals_formed": "[CH2]C1CCOC1=O + phenyl radical ([c]1ccccc1)", "bond_dissociation_enthalpy_kj_per_mol": 435}
{"bond": "C-H", "radicals_formed": "O=C1OC[CH]C1Cc1ccccc1 + hydrogen atom ([H])", "bond_dissociation_enthalpy_kj_per_mol": 413}
{"bond": "C-H", "radicals_formed": "O=C1O[CH]CC1Cc1ccccc1 + hydrogen atom ([H])", "bond_dissociation_enthalpy_kj_per_mol": 407}
{"bond": "C-H", "radicals_formed": "O=C1OCC[C]1Cc1ccccc1 + hydrogen atom ([H])", "bond_dissociation_enthalpy_kj_per_mol": 383}
{"bond": "C-H", "radicals_formed": "O=C1OCCC1[CH]c1ccccc1 + hydrogen atom ([H])", "bond_dissociation_enthalpy_kj_per_mol": 379}
{"bond": "C-C", "radicals_formed": "O=C1[CH]CCO1 + benzyl radical ([CH2]c1ccccc1)", "bond_dissociation_enthalpy_kj_per_mol": 309}